Deprotonation enthalpies of CSc1cccc(OP(=O)(O)O)c1 (computed, gas phase, 298.15 K, ±0.02 eV)

ion formed	atom	deprotonation enthalpy (eV)
CSc1cccc(OP(=O)([O-])O)c1	O	13.872